Bond dissociation enthalpies, calculated (gas phase, 298.15 K, ±2 kJ/mol)

C#CCNS(=O)(=O)c1cccc(C2CC2)c1:

| bond | radicals formed | bond dissociation enthalpy (kJ/mol) |
| --- | --- | --- |
| C-C | [C]#C + [CH2]NS(=O)(=O)c1cccc(C2CC2)c1 | 492 |
| C-N | C#C[CH2] + [NH]S(=O)(=O)c1cccc(C2CC2)c1 | 316 |
| N-S | C#CC[NH] + O=[S](=O)c1cccc(C2CC2)c1 | 308 |
| C-S | C#CCN[S](=O)=O + [c]1cccc(C2CC2)c1 | 356 |
| C-C | C#CCNS(=O)(=O)c1c[c]ccc1 + [CH]1CC1 | 473 |
| C-H | [C]#CCNS(=O)(=O)c1cccc(C2CC2)c1 + [H] (hydrogen atom) | 558 |
| C-H | C#C[CH]NS(=O)(=O)c1cccc(C2CC2)c1 + [H] (hydrogen atom) | 353 |
| N-H | C#CC[N]S(=O)(=O)c1cccc(C2CC2)c1 + [H] (hydrogen atom) | 430 |
| C-H | C#CCNS(=O)(=O)c1[c]ccc(C2CC2)c1 + [H] (hydrogen atom) | 479 |
| C-H | C#CCNS(=O)(=O)c1c[c]cc(C2CC2)c1 + [H] (hydrogen atom) | 472 |
| C-H | C#CCNS(=O)(=O)c1cc[c]c(C2CC2)c1 + [H] (hydrogen atom) | 474 |
| C-H | C#CCNS(=O)(=O)c1cccc([C]2CC2)c1 + [H] (hydrogen atom) | 406 |
| C-H | C#CCNS(=O)(=O)c1cccc(C2[CH]C2)c1 + [H] (hydrogen atom) | 454 |
| C-H | C#CCNS(=O)(=O)c1[c]c(C2CC2)ccc1 + [H] (hydrogen atom) | 480 |

O=C(NCO)NCc1ccccc1:

| bond | radicals formed | bond dissociation enthalpy (kJ/mol) |
| --- | --- | --- |
| C-N | O=[C]NCc1ccccc1 + [NH]CO | 404 |
| C-N | [NH]C(=O)NCc1ccccc1 + [CH2]O | 394 |
| C-O | [CH2]NC(=O)NCc1ccccc1 + [OH] (hydroxyl radical) | 397 |
| C-N | O=[C]NCO + [NH]Cc1ccccc1 | 407 |
| C-N | [NH]C(=O)NCO + [CH2]c1ccccc1 (benzyl radical) | 335 |
| C-C | [CH2]NC(=O)NCO + [c]1ccccc1 (phenyl radical) | 404 |
| N-H | O=C([N]CO)NCc1ccccc1 + [H] (hydrogen atom) | 436 |
| C-H | O=C(N[CH]O)NCc1ccccc1 + [H] (hydrogen atom) | 410 |
| O-H | [O]CNC(=O)NCc1ccccc1 + [H] (hydrogen atom) | 452 |
| N-H | O=C([N]Cc1ccccc1)NCO + [H] (hydrogen atom) | 434 |
| C-H | O=C(N[CH]c1ccccc1)NCO + [H] (hydrogen atom) | 359 |
| C-H | O=C(NCO)NCc1[c]cccc1 + [H] (hydrogen atom) | 477 |
| C-H | O=C(NCO)NCc1c[c]ccc1 + [H] (hydrogen atom) | 471 |
| C-H | O=C(NCO)NCc1cc[c]cc1 + [H] (hydrogen atom) | 472 |